Bond strengths of NCSCS (computed, isolated molecules, 298.15 K, from a machine-learned potential, ±1.7 kJ/mol)

| bond | radicals formed | bond dissociation enthalpy (kJ/mol) |
| --- | --- | --- |
| C-S | [CH2]SCN + sulfanyl radical, [SH] | 276 |
| C-S | NC[S] + [CH2]S | 278 |
| C-S | [CH2]N + [S]CS | 283 |
| C-N | amino radical, [NH2] + [CH2]SCS | 333 |
| S-H | NCSC[S] + hydrogen atom, [H] | 355 |
| C-H | N[CH]SCS + hydrogen atom, [H] | 372 |
| C-H | NCS[CH]S + hydrogen atom, [H] | 374 |
| N-H | [NH]CSCS + hydrogen atom, [H] | 417 |